# Computed vibrations of C=C[C@H]1CC[C@@]2(Br)CC[C@H]2C1, C10H15Br (gas phase, harmonic)

Frequencies (harmonic, cm-1): 63, 77, 160, 187, 197, 228, 256, 297, 347, 358, 386, 457, 466, 515, 624, 677, 681, 770, 790, 866, 898, 914, 936, 942, 946, 951, 988, 997, 1020, 1050, 1094, 1101, 1128, 1134, 1163, 1188, 1213, 1221, 1248, 1260, 1276, 1285, 1289, 1312, 1322, 1332, 1345, 1373, 1380, 1391, 1465, 1476, 1486, 1490, 1498, 1507, 1692, 3008, 3016, 3026, 3040, 3060, 3073, 3078, 3081, 3090, 3096, 3128, 3133, 3144, 3144, 3235
Zero-point energy: 598.5 kJ/mol
Entropy at 298.15 K (vibrations below 60 cm^-1 counted as 60): 429.9 J/(mol K)
Rotational constants (GHz): 1.733, 0.428, 0.394